Electron affinities of radicals, computed (gas phase, 298.15 K, machine-learned potential, ±1.9 kJ/mol)

radical: anion, electron affinity (kJ/mol)
CC#CCB[CH]C#N: CC#CCB[CH-]C#N, 292.0
[CH2]C(=O)BCF: [CH2-]C(=O)BCF, 233.0
CC(=O)[CH]BC(F)F: CC(=O)[CH-]BC(F)F, 325.1
CC(=O)[CH]BCCl: CC(=O)[CH-]BCCl, 289.9